A molecule relaxed and distorted, calculated positions (bohr). Atoms in the order of the SMILES, hydrogens last

**C=C(C)COC(=N)CCc1ccccc1**

0.0132 hartree higher:
{"atoms": ["C", "C", "C", "C", "O", "C", "N", "C", "C", "C", "C", "C", "C", "C", "C", "H", "H", "H", "H", "H", "H", "H", "H", "H", "H", "H", "H", "H", "H", "H", "H", "H"],
 "positions": [[4.78, -2.542, -6.695], [3.879, -1.654, -4.516], [5.479, -1.332, -2.202], [1.182, -0.837, -4.312], [0.067, -2.166, -2.226], [-2.339, -1.532, -1.685], [-3.526, 0.061, -3.027], [-3.241, -2.926, 0.619], [-1.626, -2.334, 2.957], [-1.605, 0.446, 3.554], [0.344, 1.99, 2.678], [0.316, 4.578, 3.132], [-1.668, 5.66, 4.47], [-3.618, 4.138, 5.358], [-3.583, 1.551, 4.899], [3.569, -2.766, -8.325], [6.749, -3.052, -6.9], [7.432, -1.856, -2.572], [5.439, 0.628, -1.558], [4.765, -2.494, -0.66], [0.125, -1.236, -6.031], [1.053, 0.945, -3.979], [-5.286, 0.326, -2.316], [-3.165, -4.95, 0.232], [-5.204, -2.413, 0.967], [0.295, -2.99, 2.623], [-2.378, -3.392, 4.557], [1.889, 1.149, 1.634], [1.842, 5.749, 2.44], [-1.69, 7.669, 4.827], [-5.162, 4.966, 6.41], [-5.103, 0.375, 5.602]]}

Relaxed:
{"atoms": ["C", "C", "C", "C", "O", "C", "N", "C", "C", "C", "C", "C", "C", "C", "C", "H", "H", "H", "H", "H", "H", "H", "H", "H", "H", "H", "H", "H", "H", "H", "H", "H"],
 "positions": [[4.78, -2.542, -6.695], [3.879, -1.654, -4.516], [5.479, -1.332, -2.202], [1.182, -0.837, -4.312], [0.067, -2.166, -2.226], [-2.339, -1.532, -1.685], [-3.526, 0.061, -3.027], [-3.241, -2.926, 0.619], [-1.626, -2.334, 2.957], [-1.605, 0.446, 3.554], [0.344, 1.99, 2.678], [0.316, 4.578, 3.132], [-1.668, 5.66, 4.47], [-3.618, 4.138, 5.358], [-3.583, 1.551, 4.899], [3.569, -2.766, -8.325], [6.749, -3.052, -6.9], [7.432, -1.856, -2.572], [5.439, 0.628, -1.558], [4.765, -2.494, -0.66], [0.125, -1.236, -6.031], [1.036, 1.188, -3.935], [-5.286, 0.326, -2.316], [-3.165, -4.95, 0.232], [-5.204, -2.413, 0.967], [0.295, -2.99, 2.623], [-2.378, -3.392, 4.557], [1.889, 1.149, 1.634], [1.842, 5.749, 2.44], [-1.69, 7.669, 4.827], [-5.162, 4.966, 6.41], [-5.103, 0.375, 5.602]]}